## Molecules in contact, calculated (gas phase, best geometry found, against the relaxed molecules far apart, ±0.004 eV)

pair	energy gained on contact (eV)	closest contact
NC1=CCCC1 with S	0.192	N···H 2.32 Å

18
NC1=CCCC1 and S, energy gained on contact 0.192 eV
N 1.064 -1.716 0.470
C 0.088 -0.713 0.470
C -1.147 -0.761 -0.040
C -1.849 0.563 0.101
C -0.699 1.528 0.454
C 0.423 0.643 1.022
H 0.692 -2.647 0.370
H 1.690 -1.666 1.257
H -1.607 -1.643 -0.465
H -2.365 0.868 -0.809
H -2.602 0.526 0.894
H -1.003 2.316 1.140
H -0.339 1.999 -0.460
H 0.416 0.615 2.116
H 1.414 0.975 0.710
S 1.448 0.016 -2.606
H 2.707 -0.079 -3.044
H 1.668 -0.822 -1.581